Enthalpies of isomers, calculated (gas phase, 298.15 K, from a machine-learned potential, ±0.011 eV):

**C14H18**

isomer,relative enthalpy (eV)
CCc1cccc(/C=C/CC2CC2)c1,0.000
CCc1cccc(/C=C\CC2CC2)c1,0.081

**C13H14F4**

isomer,relative enthalpy (eV)
Fc1ccc([C@@H]2CC[C@H](C(F)(F)F)CC2)cc1,0.089
Fc1ccc([C@@H]2CC[C@@H](C(F)(F)F)CC2)cc1,0.000

**C2H4N4O2**

isomer,relative enthalpy (eV)
O=[N+]([O-])N1CCN=N1,0.897
O=[N+]([O-])[C@H]1CN=NN1,0.000

**C10H20N2O**

isomer,relative enthalpy (eV)
CC(=O)N[C@H]1CCCC[C@@H]1N(C)C,0.000
CC(=O)N[C@H]1CCCC[C@H]1N(C)C,0.051